Distorted molecules: computed forces (kcal/mol/Å, ±0.2) and positions (Å); atoms in the order of the SMILES, hydrogens last

## C=C[C@@H](CF)OC/C=C\[C@H]1CO1

Energy above the relaxed shape: 63.1 kcal/mol

Forces:
C1 -137.6 -12.4 72.3
C2 178.2 14.0 -91.0
C3 70.0 -29.7 106.4
C4 47.1 -13.8 -74.6
F5 -19.8 -27.7 21.6
O6 -35.1 64.5 -18.3
C7 -7.3 -14.7 5.2
C8 -126.7 -51.3 -103.5
C9 277.0 34.6 -10.4
C10 60.0 56.9 60.1
C11 12.3 -77.0 -63.6
O12 -45.9 44.2 0.1
H13 -1.0 19.0 -4.0
H14 22.0 -18.1 0.0
H15 -40.3 26.9 -1.8
H16 -47.1 -26.6 -17.0
H17 8.1 -7.7 -1.0
H18 -37.7 38.6 0.7
H19 -5.1 -6.3 -0.1
H20 -3.5 0.9 26.9
H21 -64.4 7.9 92.5
H22 -44.6 -17.9 -32.2
H23 -23.8 -20.0 -35.7
H24 -31.9 -4.6 35.6
H25 -2.8 20.4 31.6

Positions:
C1 -2.422 -2.408 1.454
C2 -1.331 -2.462 0.854
C3 -0.796 -1.265 -0.092
C4 -0.524 -1.836 -1.380
F5 0.211 -0.841 -2.206
O6 -1.683 -0.268 -0.007
C7 -1.151 1.080 -0.283
C8 -0.368 1.565 0.935
C9 0.834 1.780 0.882
C10 1.791 1.536 -0.322
C11 2.994 2.475 -0.434
O12 3.193 1.059 0.013
H13 -2.706 -3.298 2.049
H14 -3.169 -1.581 1.373
H15 -0.524 -3.284 0.955
H16 0.263 -0.870 0.355
H17 -1.460 -1.996 -1.926
H18 0.198 -2.757 -1.353
H19 -2.015 1.730 -0.404
H20 -0.616 1.074 -1.266
H21 -0.789 1.564 1.820
H22 1.549 2.132 1.755
H23 1.517 1.114 -1.221
H24 3.537 2.626 -1.444
H25 3.270 3.210 0.253

## O=P(O)(O)[C@@H]1C[C@H](C2CC2)CO1

Energy above the relaxed shape: 18.4 kcal/mol

Forces:
O1 -0.3 10.3 -0.3
P2 3.0 -59.0 5.7
O3 -20.1 139.7 -91.1
O4 -4.4 -13.4 -0.6
C5 -3.8 -6.5 -5.0
C6 1.2 -0.7 1.6
C7 0.4 -0.1 -0.2
C8 -0.2 0.0 0.5
C9 -0.1 -0.5 1.1
C10 0.4 0.4 -0.8
C11 0.0 -0.2 2.0
O12 2.7 -3.5 -0.8
H13 25.0 -67.2 91.1
H14 -2.4 -0.3 -0.2
H15 -0.6 0.4 -0.1
H16 0.1 -0.2 -0.3
H17 -0.1 0.2 -0.8
H18 -0.3 0.1 -0.3
H19 -0.2 0.1 -0.3
H20 0.1 -0.1 -0.5
H21 0.0 0.3 -0.4
H22 0.0 0.0 0.1
H23 0.0 0.0 0.4
H24 -0.1 0.0 -0.3
H25 0.0 0.3 -0.5

Positions:
O1 -2.710 1.510 -0.587
P2 -2.357 1.664 0.822
O3 -2.141 3.047 1.439
O4 -3.394 1.135 1.894
C5 -0.831 0.812 1.296
C6 0.285 0.896 0.249
C7 0.695 -0.569 0.053
C8 1.310 -0.864 -1.282
C9 2.180 -2.079 -1.441
C10 2.791 -0.704 -1.465
C11 -0.627 -1.275 0.299
O12 -1.212 -0.577 1.402
H13 -2.379 3.768 0.571
H14 -3.344 0.173 1.948
H15 -0.512 1.142 2.284
H16 1.108 1.526 0.579
H17 -0.102 1.288 -0.691
H18 1.394 -0.860 0.844
H19 0.690 -0.602 -2.131
H20 2.128 -2.628 -2.367
H21 2.349 -2.684 -0.561
H22 3.366 -0.396 -0.605
H23 3.150 -0.329 -2.411
H24 -1.272 -1.198 -0.581
H25 -0.526 -2.318 0.591

## C=CCC1=NOCC1

Energy above the relaxed shape: 5.4 kcal/mol

Forces:
C1 13.8 -18.4 -21.1
C2 -22.7 -12.8 -16.9
C3 0.7 31.1 0.2
C4 42.3 4.3 4.0
N5 -23.0 16.7 -19.8
O6 1.0 -5.3 12.8
C7 6.1 -27.1 -29.3
C8 34.8 -23.4 -2.6
H9 -1.8 2.4 3.9
H10 13.8 16.6 21.2
H11 -9.1 2.6 4.3
H12 4.7 -4.4 -4.5
H13 -5.1 -8.7 6.2
H14 -8.4 20.8 23.8
H15 -1.4 1.5 -0.8
H16 -20.7 -12.0 -10.6
H17 -24.8 16.1 29.3

Positions:
C1 -1.915 0.529 -1.986
C2 -0.593 0.613 -1.725
C3 -0.028 1.302 -0.539
C4 0.648 0.376 0.387
N5 1.928 0.441 0.603
O6 2.312 -0.512 1.511
C7 1.219 -1.430 1.665
C8 -0.015 -0.654 1.203
H9 -2.644 0.992 -1.343
H10 -2.322 -0.044 -2.860
H11 0.144 0.139 -2.385
H12 -0.832 1.829 0.007
H13 0.692 2.071 -0.875
H14 1.427 -2.286 0.934
H15 1.219 -1.801 2.686
H16 -0.649 -1.278 0.632
H17 -0.519 -0.213 2.004